## Isomers (computed, gas phase, 298.15 K, ±0.9 kJ/mol)

### C5H7N

isomer,enthalpy above the lowest of these (kJ/mol)
C/C=C(\C)C#N,6
C/C=C(/C)C#N,0

### C11H10BrN3

isomer,enthalpy above the lowest of these (kJ/mol)
Cc1cc(Br)[nH]c1/C=N\c1ccncc1,15
Cc1cc(Br)[nH]c1/C=N/c1ccncc1,0